Bond dissociation enthalpies of C=CC(C)S(C)=O, calculated (gas phase, 298.15 K, ±1.8 kJ/mol)

| bond | radicals formed | bond dissociation enthalpy (kJ/mol) |
| --- | --- | --- |
| C-S | C=C[CH]C + C[S]=O | 165.4 |
| C-S | C=CC(C)[S]=O + [CH3] | 228.9 |
| C-C | C=C[CH]S(C)=O + [CH3] | 318.2 |
| C-H | C=C[C](C)S(C)=O + [H] | 353.8 |
| C-C | [CH]=C + C[CH]S(C)=O | 414.3 |
| C-H | [CH2]C(C=C)S(C)=O + [H] | 421.8 |
| C-H | [CH2]S(=O)C(C)C=C + [H] | 425.0 |
| C-H | C=[C]C(C)S(C)=O + [H] | 454.1 |
| C-H | [CH]=CC(C)S(C)=O + [H] | 464.4 |